Calculated reaction energies (gas phase, 298.15 K, from a machine-learned potential, ±0.9 kcal/mol):

reaction,type,ΔH (kcal/mol),ΔG (kcal/mol)
CP(C)C12CCCC(OC(F)(F)F)C1NSC2 + ClCl (chlorine) = CP(C)C12CCC(Cl)C(OC(F)(F)F)C1NSC2 + Cl (hydrogen chloride),chlorination of a saturated carbon,-26.0,-24.7
CP(C)C12CCCC(OC(F)(F)F)C1NSC2 + ClCl (chlorine) = CP(C)C12CSNC1C(OC(F)(F)F)CC(Cl)C2 + Cl (hydrogen chloride),chlorination of a saturated carbon,-27.6,-26.5
CP(C)C1CC(C=O)S1 + CN (methylamine) = CN=CC1CC(P(C)C)S1 + O (water),imine formation with methylamine,-5.3,-4.1
CP(C)C1CC(C=O)S1 + C#N (hydrogen cyanide) = CP(C)C1CC(C(O)C#N)S1,addition of hydrogen cyanide to the carbonyl group,-14.9,-3.6
CP(C)C1CC(CN)CCC1NO + ClCl (chlorine) = CP(C)C1CC(Cl)(CN)CCC1NO + Cl (hydrogen chloride),chlorination of a saturated carbon,-34.5,-33.2
CP(C)C1CC(CN)CCC1NO + C (methane) = CC1CCC(NO)C(P(C)C)C1 + CN (methylamine),exchange of groups with methane,4.2,2.6
CP(C)C1CC(Cc2coc(Br)c2)Cc2scnc21 + Cl (hydrogen chloride) = CP(C)C1CC(Cc2coc(Cl)c2)Cc2scnc21 + Br (hydrogen bromide),exchange of bromine for chlorine,0.8,0.7
CP(C)C1CC(Cc2coc(Br)c2)Cc2scnc21 + C (methane) = CC1Cc2scnc2C(P(C)C)C1 + Cc1coc(Br)c1,exchange of groups with methane,4.1,0.5